**Enthalpies of isomers (calculated, isolated molecules, 298.15 K)**

C11H12F3NO (±0.03 eV):

isomer	relative enthalpy (eV)
FC(F)(F)[C@@H]1CN(c2ccccc2)CCO1	1.295
CC(=O)[C@@H](N)Cc1ccc(C(F)(F)F)cc1	0.555
O=C(CC(F)(F)F)NCCc1ccccc1	0.035
CCc1cccc(NC(=O)CC(F)(F)F)c1	0.000

C13H16ClF (±0.03 eV):

isomer	relative enthalpy (eV)
Fc1ccc(CC[C@@H](Cl)C2CCC2)cc1	0.933
C=Cc1cc(CC)c(Cl)c(C(C)C)c1F	0.718
FC[C@H]1CC[C@H](c2ccc(Cl)cc2)CC1	0.067
Fc1ccc([C@H]2CC[C@H](CCl)CC2)cc1	0.000

C19H27N3O (±0.04 eV):

isomer	relative enthalpy (eV)
OCC[C@@H]1CN(/C=C/c2cccnn2)CCC[C@H]2C[C@@H]3C[C@@H]3[C@@H]12	1.034
O/N=C(/CCCCc1ccccc1)[C@@]12CCN[C@@]13CNCC[C@H]32	0.731
C#C[C@@H]1C[C@H]2CCC[C@@H](CNc3ncccc3CN)[C@@H]2CCO1	0.127
CC(C)c1cc2c(OCCC(C)(C)C3CCC3)cnnc2cn1	0.000

C2H6BClS (±0.011 eV):

isomer	relative enthalpy (eV)
SCBCCl	1.106
SBCCCl	0.042
CSCBCl	0.000

C11H12F3NO (±0.011 eV):

isomer	relative enthalpy (eV)
OCC/C=N\Cc1ccc(C(F)(F)F)cc1	0.254
OCC/C=N/Cc1ccc(C(F)(F)F)cc1	0.000

C15H23N3O3 (±0.013 eV):

isomer	relative enthalpy (eV)
CC[C@@H]1CCC[C@@H](C(=O)Nc2ccc(NC(C)=O)[nH]2)CO1	0.013
CC[C@@H]1CCC[C@H](C(=O)Nc2ccc(NC(C)=O)[nH]2)CO1	0.000

C6H10ClNO (±0.008 eV):

isomer	relative enthalpy (eV)
CC(=O)C[N@@]1C[C@H]1CCl	0.131
CC(=O)C[N@@]1C[C@@H]1CCl	0.000

C7H14BrOP (±0.009 eV):

isomer	relative enthalpy (eV)
CP(C)(=O)[C@@H]1CCC[C@@H]1Br	0.126
CP(C)(=O)[C@@H]1CCC[C@H]1Br	0.000